Computed electron affinities of radicals (gas phase, 298.15 K, ±0.02 eV)

| radical | anion | electron affinity (eV) |
| --- | --- | --- |
| CC(=O)[CH]C(C)=C=O | CC(=O)[CH-]C(C)=C=O | 1.646 |
| [O]CCC1C2C=CC=CC21 | [O-]CCC1C2C=CC=CC21 | 2.071 |
| [CH2]C(=O)CC(C)=C=O | [CH2-]C(=O)CC(C)=C=O | 2.116 |
| COC(=O)O[CH]S(C)(=O)=O | COC(=O)O[CH-]S(C)(=O)=O | 2.219 |
| CC(C)c1csc(C[O])n1 | CC(C)c1csc(C[O-])n1 | 2.477 |
| [CH2]S(=O)(=O)COC(=O)OC | [CH2-]S(=O)(=O)COC(=O)OC | 2.529 |
| [CH2]C(=O)Oc1cc(Br)no1 | [CH2-]C(=O)Oc1cc(Br)no1 | 2.850 |